# Computed reaction thermochemistry (isolated molecules, 298.15 K, from a machine-learned potential, ±3 kJ/mol)

reaction,type,ΔH (kJ/mol),ΔG (kJ/mol)
CC(=O)Nc1ncc(C)cn1 + O[N+](=O)[O-] = CC(=O)Nc1ncc(C)c([N+](=O)[O-])n1 + O,nitration of the aromatic ring with nitric acid,-110,-102
CC(=O)Nc1ncc(C)cn1 + C = CC + Cc1cnc(NC=O)nc1,exchange of groups with methane,29,25
CC(=O)Nc1ncc(C)cn1 + ClCl = CC(=O)Nc1ncc(CCl)cn1 + Cl,chlorination of a saturated carbon,-110,-106
CC(=O)Nc1ncc(C)cn1 + ClCl = CC(=O)Nc1ncc(C)c(Cl)n1 + Cl,chlorination of the aromatic ring,-133,-128
CC(=O)Nc1ncc(C)cn1 + O = CC(=O)O + Cc1cnc(N)nc1,hydrolysis of the C(=O)-N bond,-10,-17
CC(=O)Nc1ncc(C)cn1 + ClCl = Cc1cnc(NC(=O)CCl)nc1 + Cl,chlorination of a saturated carbon,-100,-96